**Enthalpies of isomers of C5H9N (computed, gas phase, 298.15 K, machine-learned potential, ±0.3 kcal/mol)**

| isomer | ΔH relative to the lowest isomer listed (kcal/mol) |
| --- | --- |
| CC(C)CC#N | 0.0 |
| C=CCCN=C | 32.1 |
| CC#C[C@H](C)N | 36.8 |
| NC[C@H]1C=CC1 | 38.9 |